Calculated positions (Å) and forces (kcal/mol/Å, ±0.2), distorted molecules. Atoms in the order of the SMILES, hydrogens last

C[Si](C)(C)CN(C=O)CO:

Energy above the relaxed shape: 59.1 kcal/mol

atom,x (Å),y (Å),z (Å),Fx (kcal/mol/Å),Fy (kcal/mol/Å),Fz (kcal/mol/Å)
C1,0.599,-2.086,-0.078,86.0,-33.0,120.6
Si2,-0.015,-0.706,0.863,-34.4,52.4,30.0
C3,-1.895,-0.473,0.444,21.7,13.4,47.3
C4,0.259,-0.963,2.742,-86.5,-25.7,-46.1
C5,0.788,1.036,0.513,42.1,-92.8,-50.9
N6,0.488,1.397,-0.868,-21.3,42.9,3.7
C7,-0.502,2.432,-1.136,130.7,-117.4,97.2
O8,-0.793,2.616,-2.223,-66.5,50.9,-139.8
C9,1.078,0.697,-2.009,-164.1,150.6,-84.5
O10,0.031,-0.047,-2.717,71.9,-46.3,34.4
H11,0.176,-2.995,0.332,-6.8,-5.6,2.4
H12,0.412,-2.059,-1.043,-4.7,4.1,-109.3
H13,1.743,-2.173,0.300,-51.2,3.0,-35.8
H14,-2.430,0.323,1.034,14.3,-16.1,-12.7
H15,-2.324,-1.418,0.720,-12.1,-11.9,3.3
H16,-2.066,-0.329,-0.588,-1.6,5.6,-27.0
H17,1.245,-0.961,2.989,62.3,-2.8,22.2
H18,-0.300,-0.189,3.216,-1.6,20.6,13.0
H19,-0.295,-1.880,3.051,18.9,7.5,-2.9
H20,1.887,0.993,0.729,-19.8,11.8,-2.6
H21,0.271,1.587,1.192,-28.3,51.8,41.4
H22,-0.715,2.849,-0.206,-28.9,34.2,35.0
H23,1.405,1.541,-2.759,-4.1,-38.8,32.7
H24,1.800,0.176,-1.673,112.3,-99.0,40.6
H25,-0.622,0.547,-2.984,-28.3,40.7,-12.0

CC(=O)OC/C=C\Cl:

Energy above the relaxed shape: 189.5 kcal/mol

atom,x (Å),y (Å),z (Å),Fx (kcal/mol/Å),Fy (kcal/mol/Å),Fz (kcal/mol/Å)
C1,1.601,-1.532,-1.810,-92.4,145.3,-70.7
C2,0.212,-1.118,-0.984,-25.4,-50.4,-267.5
O3,-0.878,-1.038,-1.519,-9.1,-13.5,0.7
O4,0.497,-0.727,0.076,115.9,76.6,276.6
C5,-0.405,-0.229,1.090,-262.6,17.2,-875.9
C6,-0.965,1.053,0.669,60.0,127.4,96.8
C7,-0.696,2.178,1.611,-85.0,4.4,-141.5
Cl8,-0.399,2.098,3.202,24.4,-18.9,64.1
H9,2.194,-0.418,-1.936,-33.0,-78.3,14.8
H10,1.200,-1.779,-2.869,28.9,-9.2,47.9
H11,1.962,-2.148,-1.111,56.4,-64.6,35.1
H12,-1.286,-0.845,0.823,3.0,-10.5,20.8
H13,-0.272,-0.267,1.816,198.3,-55.9,806.7
H14,-1.263,1.302,-0.331,-2.1,-4.6,-3.0
H15,-1.097,3.292,1.400,22.7,-64.8,-5.1